**Calculated acidities (gas phase, 298.15 K, machine-learned potential, ±0.03 eV)**

CC#CCN(C)C(=O)Cc1ccc(C#N)cc1:

| ion formed | atom | deprotonation enthalpy (eV) |
| --- | --- | --- |
| CC#CCN(C)C(=O)[CH-]c1ccc(C#N)cc1 | C | 14.883 |

CS(=O)(=O)c1cc(C2CC2)cc([N+](=O)[O-])c1:

| ion formed | atom | deprotonation enthalpy (eV) |
| --- | --- | --- |
| [CH2-]S(=O)(=O)c1cc(C2CC2)cc([N+](=O)[O-])c1 | C | 15.382 |